# Bond dissociation enthalpy by substituent, calculated (gas phase, 298.15 K, from a machine-learned potential, ±0.5 kcal/mol)

substituent: molecule | product | bond dissociation enthalpy (kcal/mol)
mercapto: Sc1cocc1Cc1ccccc1 | Sc1co[c]c1Cc1ccccc1 + [H] | 118.7
hydroxy: Oc1cocc1Cc1ccccc1 | Oc1co[c]c1Cc1ccccc1 + [H] | 119.2
methylthio: CSc1cocc1Cc1ccccc1 | CSc1co[c]c1Cc1ccccc1 + [H] | 119.3
chloro: Clc1cocc1Cc1ccccc1 | Clc1co[c]c1Cc1ccccc1 + [H] | 119.3
amino: Nc1cocc1Cc1ccccc1 | Nc1co[c]c1Cc1ccccc1 + [H] | 119.3
dimethylamino: CN(C)c1cocc1Cc1ccccc1 | CN(C)c1co[c]c1Cc1ccccc1 + [H] | 119.4
tert-butyl: CC(C)(C)c1cocc1Cc1ccccc1 | CC(C)(C)c1co[c]c1Cc1ccccc1 + [H] | 119.4
isopropyl: CC(C)c1cocc1Cc1ccccc1 | CC(C)c1co[c]c1Cc1ccccc1 + [H] | 119.4
cyclopropyl: c1ccc(Cc2cocc2C2CC2)cc1 | [c]1occ(C2CC2)c1Cc1ccccc1 + [H] | 119.4
ethyl: CCc1cocc1Cc1ccccc1 | CCc1co[c]c1Cc1ccccc1 + [H] | 119.4
methyl: Cc1cocc1Cc1ccccc1 | Cc1co[c]c1Cc1ccccc1 + [H] | 119.5
phenyl: c1ccc(Cc2cocc2-c2ccccc2)cc1 | [c]1occ(-c2ccccc2)c1Cc1ccccc1 + [H] | 119.5
aminomethyl: NCc1cocc1Cc1ccccc1 | NCc1co[c]c1Cc1ccccc1 + [H] | 119.5
acetamido: CC(=O)Nc1cocc1Cc1ccccc1 | CC(=O)Nc1co[c]c1Cc1ccccc1 + [H] | 119.7
hydroxymethyl: OCc1cocc1Cc1ccccc1 | OCc1co[c]c1Cc1ccccc1 + [H] | 119.7
acetoxy: CC(=O)Oc1cocc1Cc1ccccc1 | CC(=O)Oc1co[c]c1Cc1ccccc1 + [H] | 119.7
fluoro: Fc1cocc1Cc1ccccc1 | Fc1co[c]c1Cc1ccccc1 + [H] | 119.8
vinyl: C=Cc1cocc1Cc1ccccc1 | C=Cc1co[c]c1Cc1ccccc1 + [H] | 119.9
methoxy: COc1cocc1Cc1ccccc1 | COc1co[c]c1Cc1ccccc1 + [H] | 119.9
carbamoyl: NC(=O)c1cocc1Cc1ccccc1 | NC(=O)c1co[c]c1Cc1ccccc1 + [H] | 120.0
H: c1ccc(Cc2ccoc2)cc1 | [c]1occc1Cc1ccccc1 + [H] | 120.1
bromo: Brc1cocc1Cc1ccccc1 | Brc1co[c]c1Cc1ccccc1 + [H] | 120.3
methylsulfonyl: CS(=O)(=O)c1cocc1Cc1ccccc1 | CS(=O)(=O)c1co[c]c1Cc1ccccc1 + [H] | 120.6
ethynyl: C#Cc1cocc1Cc1ccccc1 | C#Cc1co[c]c1Cc1ccccc1 + [H] | 120.6
trifluoromethyl: FC(F)(F)c1cocc1Cc1ccccc1 | FC(F)(F)c1co[c]c1Cc1ccccc1 + [H] | 120.7
acetyl: CC(=O)c1cocc1Cc1ccccc1 | CC(=O)c1co[c]c1Cc1ccccc1 + [H] | 120.8
formyl: O=Cc1cocc1Cc1ccccc1 | O=Cc1co[c]c1Cc1ccccc1 + [H] | 120.9
methoxycarbonyl: COC(=O)c1cocc1Cc1ccccc1 | COC(=O)c1co[c]c1Cc1ccccc1 + [H] | 120.9
carboxy: O=C(O)c1cocc1Cc1ccccc1 | O=C(O)c1co[c]c1Cc1ccccc1 + [H] | 121.1
cyano: N#Cc1cocc1Cc1ccccc1 | N#Cc1co[c]c1Cc1ccccc1 + [H] | 121.2
nitro: O=[N+]([O-])c1cocc1Cc1ccccc1 | O=[N+]([O-])c1co[c]c1Cc1ccccc1 + [H] | 121.5

H: BCCO | B[CH]CO + [H] | 90.0
4-cyanophenyl: N#Cc1ccc(BCCO)cc1 | N#Cc1ccc(B[CH]CO)cc1 + [H] | 90.1
chloromethyl: OCCBCCl | OC[CH]BCCl + [H] | 91.1
cyclobutyl: OCCBC1CCC1 | OC[CH]BC1CCC1 + [H] | 91.1
nitro: O=[N+]([O-])BCCO | O=[N+]([O-])B[CH]CO + [H] | 91.2
benzyl: OCCBCc1ccccc1 | OC[CH]BCc1ccccc1 + [H] | 92.1
acetoxy: CC(=O)OBCCO | CC(=O)OB[CH]CO + [H] | 93.9

propynyl: CC#CC(N)(C#N)CC(F)(F)F | CC#C[C](C#N)CC(F)(F)F + [NH2] | 65.3
dihydroxyboryl: N#CC(N)(CC(F)(F)F)B(O)O | N#C[C](CC(F)(F)F)B(O)O + [NH2] | 71.6
trimethylsilyl: C[Si](C)(C)C(N)(C#N)CC(F)(F)F | C[Si](C)(C)[C](C#N)CC(F)(F)F + [NH2] | 72.6
hydroxy: N#CC(N)(O)CC(F)(F)F | N#C[C](O)CC(F)(F)F + [NH2] | 76.8
H: N#CC(N)CC(F)(F)F | N#C[CH]CC(F)(F)F + [NH2] | 77.2
bromo: N#CC(N)(Br)CC(F)(F)F | N#C[C](Br)CC(F)(F)F + [NH2] | 78.3
difluoromethyl: N#CC(N)(CC(F)(F)F)C(F)F | N#C[C](CC(F)(F)F)C(F)F + [NH2] | 79.0